Tautomers (calculated, gas phase, 298.15 K, ±1.7 to 4 kJ/mol)

tautomer A: tautomer B | ΔH (A to B) (kJ/mol) | ΔG (A to B) (kJ/mol) | B at equilibrium (%)
CC(=O)OCC=CC(=O)OO: C=C(O)OCC=CC(=O)OO | 114 | 116 | <1
CS(=O)(=O)c1c(Cc2nnn[nH]2)c(O)cc2cc[nH]c12: CS(=O)(=O)C1=C(Cc2nnn[nH]2)C(=O)CC2=C1N=CC2 | 158 | 152 | <1
CS(=O)(=O)c1c(Cc2nnn[nH]2)c(O)cc2cc[nH]c12: CS(=O)(=O)C1=C2N=CC=C2CC(O)=C1Cc1nn[nH]n1 | 163 | 159 | <1
CS(=O)(=O)c1c(Cc2nnn[nH]2)c(O)cc2cc[nH]c12: CS(=O)(=O)c1c(Cc2nnn[nH]2)c(O)cc2c1N=CC2 | 53 | 52 | <1
CS(=O)(=O)c1c(Cc2nnn[nH]2)c(O)cc2cc[nH]c12: CS(=O)(=O)C1=C2N=CC=C2CC(=O)C1Cc1nnn[nH]1 | 133 | 129 | <1
CCCOC(=O)C(O)c1ccccc1: CCCOC(O)=C(O)c1ccccc1 | 108 | 107 | <1
CCCOC(=O)C(O)c1ccccc1: CCCOC(O)C(=O)c1ccccc1 | 50 | 50 | <1
C=CCOCC=C[N+](=O)[O-]: C=CCOCC=C=[N+]([O-])O | 159 | 157 | <1
CC(=O)NC1CCC(C(C)C)C1: C=C(O)NC1CCC(C(C)C)C1 | 103 | 109 | <1
CC(=O)NC1CCC(C(C)C)C1: CC(O)=NC1CCC(C(C)C)C1 | 54 | 57 | <1
CCCC(=O)NCCN: CCC=C(O)NCCN | 106 | 106 | <1
CCCC(=O)NCCN: CCCC(O)=NCCN | 53 | 55 | <1
O=C1CC(F)CCN1S: OC1=CC(F)CCN1S | 67 | 70 | <1
NCCC=CC(=O)C[N+](=O)[O-]: NCC=CCC(=O)C[N+](=O)[O-] | 8 | 10 | 2
NCCC=CC(=O)C[N+](=O)[O-]: NCC=CCC(=O)C=[N+]([O-])O | 43 | 44 | <1
NCCC=CC(=O)C[N+](=O)[O-]: NCCC=CC(O)=C[N+](=O)[O-] | -10 | -5 | 90
NCCC=CC(=O)C[N+](=O)[O-]: NCC=CCC(O)=C=[N+]([O-])O | 183 | 189 | <1
CC(=O)C1CC(C(=O)O)CCC1=O: CC(=O)C1=C(O)CCC(=C(O)O)C1 | 92 | 93 | <1
CC(=O)C1CC(C(=O)O)CCC1=O: C=C(O)C1CC(C(=O)O)CCC1=O | 51 | 54 | <1
CC(=O)C1CC(C(=O)O)CCC1=O: C=C(O)C1=C(O)CCC(C(=O)O)C1 | 61 | 64 | <1
CC(=O)C1CC(C(=O)O)CCC1=O: CC(O)=C1CC(C(=O)O)CC=C1O | 60 | 59 | <1
C#CC1CCCC(OC(C)=O)N1: C#CC1CCCC(OC(=C)O)N1 | 118 | 120 | <1
CC(=O)NCC(O)CBr: CC(O)=NCC(O)CBr | 58 | 60 | <1
CC(=O)NCC(O)CBr: C=C(O)NCC(O)CBr | 116 | 117 | <1
COC1CCCC(NC(C)=O)C1: C=C(O)NC1CCCC(OC)C1 | 112 | 116 | <1
COC1CCCC(NC(C)=O)C1: COC1CCCC(N=C(C)O)C1 | 62 | 61 | <1